Geometry and vibrations, calculated (gas phase, Å, at the energy minimum)

**COc1ccc2c(c1[C@@H](O)[C@H]1C[C@@](Br)(B(O)O)C1)CC[C@H](S)C2, C16H22BBrO4S**

45
COc1ccc2c(c1[C@@H](O)[C@H]1C[C@@](Br)(B(O)O)C1)CC[C@H](S)C2
H 2.778 3.327 1.580
Br -2.573 -0.242 -4.761
B -3.020 -2.397 -2.818
C -0.906 0.314 1.545
O -2.746 -3.225 -1.783
O -0.816 -2.141 -0.082
O -2.096 -0.344 1.343
C 1.548 1.603 1.853
C 0.488 1.868 2.712
H -2.625 -0.376 -1.037
H 3.320 -0.376 2.554
C 2.848 2.345 2.058
C -2.090 -1.121 -3.072
C -2.015 -0.103 -1.896
C -3.159 -0.090 2.247
H 3.478 2.212 -0.507
H 0.004 -1.017 -3.824
C 1.374 0.666 0.824
C -0.015 -1.017 -0.446
H -2.253 0.917 -2.186
C -0.737 1.239 2.568
H 4.917 2.258 1.496
H 3.004 2.516 3.123
C -0.497 -0.379 -1.747
C 3.713 1.276 0.008
H 2.191 0.300 -1.134
H -2.876 -0.351 3.267
H -4.215 -2.075 -4.298
H -1.977 -2.958 -1.256
H -3.463 0.956 2.204
C 4.037 1.615 1.455
C -0.558 -1.345 -2.955
H -1.511 -1.811 0.501
C 0.143 0.001 0.671
H -1.540 1.469 3.250
H -0.285 -2.376 -2.725
O -4.107 -2.694 -3.571
H 0.110 0.505 -1.940
H 4.577 0.836 -0.487
S 4.539 0.165 2.438
H -3.979 -0.721 1.922
C 2.529 0.324 -0.097
H 0.624 2.581 3.516
H 0.967 -1.444 -0.647
H 2.869 -0.690 0.135

Frequencies (harmonic, cm-1): 22, 31, 39, 48, 69, 78, 88, 105, 128, 155, 170, 181, 206, 219, 226, 243, 256, 261, 296, 306, 316, 340, 342, 346, 354, 374, 386, 404, 427, 481, 520, 536, 556, 560, 575, 605, 613, 617, 643, 668, 676, 721, 728, 751, 774, 781, 814, 826, 842, 859, 869, 877, 909, 940, 952, 964, 982, 1004, 1012, 1026, 1028, 1051, 1063, 1071, 1090, 1105, 1111, 1125, 1148, 1161, 1183, 1185, 1196, 1212, 1218, 1224, 1237, 1245, 1251, 1252, 1257, 1281, 1287, 1303, 1317, 1329, 1343, 1354, 1366, 1375, 1379, 1382, 1396, 1458, 1459, 1473, 1475, 1478, 1481, 1492, 1494, 1502, 1507, 1518, 1527, 1634, 1645, 2692, 3013, 3022, 3027, 3034, 3063, 3072, 3074, 3077, 3085, 3087, 3088, 3097, 3109, 3133, 3144, 3161, 3177, 3226, 3632, 3709, 3826
Zero-point energy: 10.000 eV
Entropy at 298.15 K (vibrations below 60 cm^-1 counted as 60): 658.9 J/(mol K)
Rotational constants (GHz): 0.353, 0.095, 0.086

**COc1ccc2c(c1[C@@H](O)[C@H]1C[C@](Br)(B(O)O)C1)CC[C@@H](S)C2, C16H22BBrO4S**

45
COc1ccc2c(c1[C@@H](O)[C@H]1C[C@](Br)(B(O)O)C1)CC[C@@H](S)C2
H 0.970 -2.619 2.678
C 0.158 -1.898 2.796
H -1.230 5.970 -0.366
C 1.097 -1.002 -1.767
C 0.971 -0.174 -0.640
H -0.498 -2.772 0.356
O 1.469 -2.297 -1.539
H -0.673 1.824 0.797
H 0.273 1.199 -4.185
C 0.557 1.159 -0.808
C -0.999 -2.028 0.975
C -1.197 -2.544 2.419
H 0.049 4.126 0.913
H -0.775 3.152 -3.172
H 2.410 -2.735 -3.336
H 0.709 -3.249 -3.220
H 0.843 3.637 -2.701
C -0.049 3.101 -2.359
O -2.580 -0.561 3.090
C 1.643 -3.130 -2.668
H -0.462 -0.068 1.785
H -1.582 3.435 -0.894
H 2.576 -0.495 2.127
H 0.228 -1.418 3.770
H 1.038 1.840 1.169
C 0.318 1.657 -2.097
C 0.019 -1.009 1.537
H -1.877 -1.646 0.458
H 1.959 -4.093 -2.282
H -3.347 -0.254 3.579
O -3.346 -2.618 3.899
H 1.356 3.854 -0.232
C 0.464 0.813 -3.191
S -0.725 5.576 -1.541
C 0.842 -0.511 -3.043
H 1.724 -1.762 0.531
C 1.273 -0.787 0.712
B -2.441 -1.914 3.178
Br -1.240 -4.500 2.595
C 0.346 3.541 0.041
H -3.159 -3.562 3.884
O 2.220 0.031 1.407
C 0.316 2.058 0.388
H 0.936 -1.140 -3.914
C -0.583 3.811 -1.127

Frequencies (harmonic, cm-1): 14, 17, 24, 37, 48, 64, 78, 96, 129, 138, 151, 178, 196, 199, 205, 216, 222, 241, 255, 261, 267, 277, 286, 317, 336, 350, 367, 393, 402, 429, 456, 472, 499, 517, 550, 559, 588, 613, 626, 639, 684, 690, 717, 741, 759, 792, 810, 818, 844, 873, 882, 892, 904, 925, 934, 958, 994, 999, 1024, 1029, 1040, 1048, 1057, 1070, 1086, 1100, 1120, 1126, 1146, 1158, 1165, 1182, 1192, 1206, 1213, 1216, 1229, 1235, 1241, 1262, 1271, 1274, 1281, 1297, 1303, 1310, 1336, 1339, 1369, 1384, 1393, 1404, 1412, 1433, 1443, 1471, 1477, 1480, 1485, 1493, 1501, 1502, 1506, 1517, 1524, 1632, 1645, 2702, 3008, 3009, 3022, 3035, 3048, 3049, 3066, 3070, 3076, 3088, 3092, 3116, 3129, 3143, 3146, 3154, 3170, 3225, 3798, 3835, 3849
Zero-point energy: 9.943 eV
Entropy at 298.15 K (vibrations below 60 cm^-1 counted as 60): 683.0 J/(mol K)
Rotational constants (GHz): 0.302, 0.099, 0.083

**COc1ccc2c(c1[C@@H](O)[C@H]1C[C@](Br)(B(O)O)C1)CC[C@H](S)C2, C16H22BBrO4S**

45
COc1ccc2c(c1[C@@H](O)[C@H]1C[C@](Br)(B(O)O)C1)CC[C@H](S)C2
H -3.439 1.337 3.267
H 3.027 0.965 -2.682
C 1.198 -0.954 0.156
C 2.580 -0.721 0.227
C 1.431 -2.391 2.237
O -1.387 -2.134 -0.999
O -4.548 2.902 1.841
C -3.364 0.184 -0.507
H -1.096 2.070 0.479
C -3.257 1.662 -0.059
C 3.432 -1.227 1.368
S 2.069 -0.067 3.509
C 1.141 0.182 -1.987
H -1.734 -0.317 0.845
H -0.939 -2.628 -1.689
C 0.472 -0.518 -0.969
H 1.796 -3.286 1.726
O 0.379 0.609 -3.040
Br -4.158 2.943 -1.246
H 4.273 0.154 -0.740
H 1.488 2.234 -3.700
H 4.214 -0.497 1.587
B -3.694 1.928 1.443
H -3.532 0.113 -1.581
H -4.076 -0.447 0.020
H -1.286 -0.431 -2.148
C -1.725 1.570 -0.255
C -1.864 0.034 -0.174
O -3.146 1.107 2.383
H -4.870 3.419 1.096
C 2.507 0.426 -1.907
C 0.493 -1.617 1.321
H 0.274 1.554 -4.803
H -1.439 1.881 -1.260
C 2.646 -1.560 2.625
H 1.809 0.698 -4.542
H 3.273 -2.120 3.316
H 3.287 0.387 3.823
C 1.039 1.312 -4.073
C -1.019 -0.760 -1.143
H 0.890 -2.718 3.125
H 0.004 -0.834 1.907
C 3.208 -0.035 -0.803
H 3.941 -2.143 1.049
H -0.296 -2.268 0.957

Frequencies (harmonic, cm-1): 14, 16, 25, 33, 44, 61, 83, 87, 118, 146, 157, 176, 185, 200, 217, 235, 254, 259, 266, 273, 278, 298, 316, 338, 340, 344, 364, 382, 405, 428, 469, 481, 511, 544, 553, 557, 606, 620, 636, 637, 681, 690, 704, 716, 755, 773, 808, 816, 846, 856, 884, 900, 908, 925, 948, 960, 995, 1000, 1013, 1026, 1037, 1044, 1057, 1060, 1075, 1101, 1112, 1117, 1127, 1133, 1182, 1184, 1192, 1201, 1207, 1214, 1226, 1233, 1248, 1255, 1272, 1282, 1293, 1299, 1305, 1310, 1341, 1350, 1374, 1382, 1396, 1404, 1410, 1430, 1444, 1468, 1477, 1477, 1481, 1494, 1500, 1504, 1506, 1517, 1523, 1630, 1645, 2705, 3001, 3022, 3023, 3033, 3062, 3067, 3069, 3072, 3080, 3090, 3090, 3125, 3131, 3132, 3152, 3154, 3168, 3225, 3798, 3834, 3852
Zero-point energy: 9.953 eV
Entropy at 298.15 K (vibrations below 60 cm^-1 counted as 60): 677.7 J/(mol K)
Rotational constants (GHz): 0.280, 0.119, 0.096

**COCCOCOCC#N, C6H11NO3**

21
COCCOCOCC#N
H -1.021 -2.400 -3.002
H 0.607 2.220 3.010
C -0.141 2.589 2.302
H -1.115 2.598 2.782
C 0.998 1.659 0.493
C -0.611 -1.067 -0.056
C -0.597 -2.384 -2.003
H 0.017 0.957 -1.284
O -0.231 1.744 1.177
C 0.861 0.684 -0.648
H -0.585 -1.976 0.546
H -1.231 -0.304 0.406
H 0.126 3.608 2.008
H 1.787 1.318 1.173
O 0.716 -0.653 -0.182
H 1.769 0.711 -1.248
H 1.284 2.642 0.097
H 0.483 -2.243 -2.075
C -0.855 -3.685 -1.356
N -1.055 -4.696 -0.832
O -1.208 -1.323 -1.310

Frequencies (harmonic, cm-1): 36, 40, 59, 93, 112, 150, 206, 236, 265, 303, 345, 374, 436, 540, 596, 618, 857, 883, 905, 948, 1017, 1035, 1061, 1099, 1135, 1157, 1183, 1192, 1210, 1242, 1278, 1304, 1325, 1353, 1391, 1399, 1433, 1445, 1482, 1490, 1500, 1501, 1506, 1521, 1533, 2293, 2979, 2999, 3025, 3052, 3057, 3060, 3064, 3108, 3135, 3145, 3152
Zero-point energy: 4.765 eV
Entropy at 298.15 K (vibrations below 60 cm^-1 counted as 60): 447.0 J/(mol K)
Rotational constants (GHz): 3.594, 0.513, 0.488

**CNc1cccc([N+](=O)[O-])c1Br, C7H7BrN2O2**

19
CNc1cccc([N+](=O)[O-])c1Br
N 2.548 -1.996 0.145
C -0.469 0.203 -0.385
H 2.422 -0.384 2.173
C -0.403 0.936 0.811
C 1.606 -0.213 1.489
Br 0.462 -1.756 -2.218
C 1.520 -0.967 0.329
O 2.178 -3.129 -0.117
C -2.579 1.280 -1.029
O 3.709 -1.647 0.305
H -1.534 -0.240 -2.041
C 0.514 -0.782 -0.608
N -1.433 0.453 -1.321
H 0.648 1.321 2.629
H -3.131 0.935 -0.150
H -3.244 1.258 -1.887
H -1.155 1.682 1.013
H -2.279 2.315 -0.864
C 0.621 0.733 1.724

Frequencies (harmonic, cm-1): 48, 61, 109, 162, 167, 181, 215, 270, 288, 300, 365, 394, 416, 492, 529, 625, 633, 713, 717, 746, 802, 819, 882, 933, 981, 1049, 1104, 1129, 1159, 1180, 1195, 1237, 1319, 1360, 1398, 1446, 1469, 1498, 1501, 1529, 1559, 1593, 1621, 1650, 3013, 3081, 3147, 3201, 3218, 3231, 3634
Zero-point energy: 3.742 eV
Entropy at 298.15 K (vibrations below 60 cm^-1 counted as 60): 447.7 J/(mol K)
Rotational constants (GHz): 0.912, 0.648, 0.393

**C=C(C)CN(C)C(=O)CF, C7H12FNO**

22
C=C(C)CN(C)C(=O)CF
O -0.605 -1.868 -1.365
H -2.770 0.140 -0.441
H 2.430 -0.184 1.002
H -0.762 1.321 2.945
H -1.935 2.424 2.036
H -1.401 0.980 -1.125
H -1.080 -1.421 0.831
H 1.384 1.229 0.759
C 0.430 -1.276 -1.094
H -2.609 1.892 -0.207
N 0.595 -0.539 0.028
C 1.742 0.304 0.311
H 1.373 -2.164 -2.759
C -0.460 -0.550 1.035
H 2.282 0.548 -0.596
C -1.328 1.529 2.047
F 2.798 -1.599 -1.452
H 1.679 -0.414 -2.634
H 0.006 -0.662 2.015
C 1.587 -1.347 -2.077
C -2.065 0.952 -0.260
C -1.292 0.704 0.999

Frequencies (harmonic, cm-1): 43, 64, 74, 108, 133, 150, 180, 239, 274, 293, 382, 406, 435, 473, 561, 575, 697, 707, 797, 838, 922, 948, 988, 1018, 1036, 1059, 1072, 1079, 1154, 1174, 1235, 1271, 1316, 1329, 1380, 1398, 1419, 1449, 1463, 1473, 1486, 1491, 1497, 1505, 1510, 1545, 1706, 1719, 3038, 3042, 3050, 3061, 3102, 3107, 3121, 3132, 3140, 3156, 3170, 3229
Zero-point energy: 5.048 eV
Entropy at 298.15 K (vibrations below 60 cm^-1 counted as 60): 444.6 J/(mol K)
Rotational constants (GHz): 2.469, 0.799, 0.678